Conformers (computed, gas phase, atoms numbered as in the SMILES, hydrogens last, ±0.4 kJ/mol)

NCNS(=O)(=O)CC(N)=O

conformer: shape, relative energy (kJ/mol)
1: H11-N1-C2-N3 -66°; N1-C2-N3-S4 -108°; C2-N3-S4-O5 -168°; N3-S4-C7-C8 -60°; S4-C7-C8-N9 -66°; hydrogen bond N1-H···O10 2.17 Å; hydrogen bond N9-H···O6 2.19 Å, 0.00
2: H11-N1-C2-N3 152°; N1-C2-N3-S4 109°; C2-N3-S4-O5 50°; N3-S4-C7-C8 67°; S4-C7-C8-N9 69°; hydrogen bond N1-H···O10 2.12 Å; hydrogen bond N9-H···O5 2.22 Å, 0.20
3: H11-N1-C2-N3 66°; N1-C2-N3-S4 69°; C2-N3-S4-O5 161°; N3-S4-C7-C8 -49°; S4-C7-C8-N9 -62°; hydrogen bond N9-H···O5 2.19 Å, 3.64
4: H11-N1-C2-N3 -55°; N1-C2-N3-S4 134°; C2-N3-S4-O5 -37°; N3-S4-C7-C8 -56°; S4-C7-C8-N9 -71°; hydrogen bond N9-H···O5 2.28 Å, 6.04

NCNS(=O)(=O)CC1CC1

1: H11-N1-C2-N3 -63°; N1-C2-N3-S4 -72°; C2-N3-S4-O5 146°; N3-S4-C7-C8 -177°; S4-C7-C8-C9 -149°, 0.00
2: H11-N1-C2-N3 56°; N1-C2-N3-S4 84°; C2-N3-S4-O5 -172°; N3-S4-C7-C8 53°; S4-C7-C8-C9 143°, 4.02
3: H11-N1-C2-N3 -53°; N1-C2-N3-S4 162°; C2-N3-S4-O5 145°; N3-S4-C7-C8 64°; S4-C7-C8-C9 -158°, 6.20
4: H11-N1-C2-N3 -170°; N1-C2-N3-S4 -173°; C2-N3-S4-O5 45°; N3-S4-C7-C8 -66°; S4-C7-C8-C9 156°, 7.91
5: H11-N1-C2-N3 67°; N1-C2-N3-S4 163°; C2-N3-S4-O5 144°; N3-S4-C7-C8 53°; S4-C7-C8-C9 145°, 8.49

NCNS(=O)(=O)CC=O

1: H10-N1-C2-N3 -79°; N1-C2-N3-S4 -71°; C2-N3-S4-O5 -42°; N3-S4-C7-C8 54°; S4-C7-C8-O9 -19°; hydrogen bond N3-H···O9 2.29 Å, 0.00
2: H10-N1-C2-N3 76°; N1-C2-N3-S4 -81°; C2-N3-S4-O5 18°; N3-S4-C7-C8 -60°; S4-C7-C8-O9 130°, 1.11
3: H10-N1-C2-N3 -58°; N1-C2-N3-S4 117°; C2-N3-S4-O5 156°; N3-S4-C7-C8 69°; S4-C7-C8-O9 -101°; hydrogen bond N1-H···O9 2.22 Å, 1.13
4: H10-N1-C2-N3 -66°; N1-C2-N3-S4 -153°; C2-N3-S4-O5 48°; N3-S4-C7-C8 -63°; S4-C7-C8-O9 83°, 2.88
5: H10-N1-C2-N3 69°; N1-C2-N3-S4 169°; C2-N3-S4-O5 153°; N3-S4-C7-C8 -67°; S4-C7-C8-O9 -147°, 13.76

NCS(=O)(=O)NCC(=O)O

1: H11-N1-C2-S3 -61°; N1-C2-S3-O4 -49°; C2-S3-N6-C7 100°; S3-N6-C7-C8 142°; N6-C7-C8-O9 -5°, 0.00
2: H11-N1-C2-S3 57°; N1-C2-S3-O4 175°; C2-S3-N6-C7 -112°; S3-N6-C7-C8 -130°; N6-C7-C8-O9 1°, 2.23
3: H11-N1-C2-S3 -59°; N1-C2-S3-O4 -176°; C2-S3-N6-C7 113°; S3-N6-C7-C8 -130°; N6-C7-C8-O9 -150°, 7.35
4: H11-N1-C2-S3 61°; N1-C2-S3-O4 -70°; C2-S3-N6-C7 -101°; S3-N6-C7-C8 -71°; N6-C7-C8-O9 159°, 8.05

NCS(=O)(=O)NC[N+](=O)[O-]

1: H11-N1-C2-S3 -54°; N1-C2-S3-O4 -173°; C2-S3-N6-C7 -84°; S3-N6-C7-N8 91°; N6-C7-N8-O9 -179°, 0.00
2: H11-N1-C2-S3 58°; N1-C2-S3-O4 -63°; C2-S3-N6-C7 -85°; S3-N6-C7-N8 90°; N6-C7-N8-O9 -179°, 5.70
3: H11-N1-C2-S3 65°; N1-C2-S3-O4 -176°; C2-S3-N6-C7 115°; S3-N6-C7-N8 76°; N6-C7-N8-O9 -170°, 9.64

O=C(O)CNS(=O)(=O)CCO

1: O1-C2-O3-H12 1°; O1-C2-C4-N5 1°; C2-C4-N5-S6 96°; C4-N5-S6-O7 172°; N5-S6-C9-C10 -72°; hydrogen bond O11-H···O7 2.06 Å, 0.00
2: O1-C2-O3-H12 0°; O1-C2-C4-N5 -14°; C2-C4-N5-S6 -85°; C4-N5-S6-O7 147°; N5-S6-C9-C10 -70°; hydrogen bond O11-H···O7 2.07 Å, 3.98
3: O1-C2-O3-H12 -1°; O1-C2-C4-N5 -4°; C2-C4-N5-S6 143°; C4-N5-S6-O7 -144°; N5-S6-C9-C10 169°; hydrogen bond O11-H···O7 2.10 Å, 5.63
4: O1-C2-O3-H12 0°; O1-C2-C4-N5 -1°; C2-C4-N5-S6 92°; C4-N5-S6-O7 173°; N5-S6-C9-C10 -65°; hydrogen bond O11-H···O1 2.25 Å, 8.13
5: O1-C2-O3-H12 -1°; O1-C2-C4-N5 -12°; C2-C4-N5-S6 166°; C4-N5-S6-O7 45°; N5-S6-C9-C10 -66°, 8.15